## Vibrations, computed (isolated molecules, harmonic)

### FC[C@@H]1CCC=C[C@@H]1Cl, C7H10ClF

Harmonic vibrations (cm^-1): 78, 113, 156, 229, 236, 261, 377, 445, 460, 523, 550, 657, 745, 763, 849, 893, 940, 967, 992, 1009, 1061, 1078, 1090, 1127, 1153, 1174, 1226, 1251, 1275, 1280, 1308, 1340, 1380, 1393, 1402, 1427, 1436, 1482, 1500, 1517, 1699, 3012, 3018, 3043, 3063, 3071, 3091, 3122, 3123, 3164, 3191
Zero-point energy: 4.323 eV
Entropy at 298.15 K (vibrations below 60 cm^-1 counted as 60): 383.4 J/(mol K)
Rotational constants (GHz): 1.780, 1.172, 0.874

### FC[C@@H]1CCC=C[C@@H]1c1ccc(F)cc1, C13H14F2

Harmonic vibrations (cm^-1): 46, 68, 78, 117, 154, 195, 202, 241, 271, 358, 386, 389, 418, 429, 467, 509, 519, 544, 603, 644, 683, 740, 744, 787, 831, 836, 855, 879, 896, 944, 959, 971, 985, 994, 1010, 1036, 1051, 1075, 1089, 1114, 1118, 1152, 1169, 1180, 1212, 1234, 1256, 1265, 1275, 1292, 1311, 1322, 1332, 1354, 1379, 1388, 1393, 1425, 1433, 1451, 1484, 1502, 1518, 1549, 1641, 1656, 1702, 3018, 3020, 3034, 3048, 3054, 3062, 3079, 3109, 3151, 3172, 3190, 3191, 3213, 3214
Zero-point energy: 6.551 eV
Entropy at 298.15 K (vibrations below 60 cm^-1 counted as 60): 468.5 J/(mol K)
Rotational constants (GHz): 0.959, 0.409, 0.332

### FC[C@@H]1CCC=C[C@H]1c1ccc(F)cc1, C13H14F2

Harmonic vibrations (cm^-1): 42, 45, 69, 101, 131, 197, 198, 250, 272, 342, 353, 403, 422, 425, 440, 508, 548, 575, 620, 646, 686, 732, 748, 798, 834, 844, 853, 870, 900, 936, 958, 967, 974, 981, 994, 1033, 1035, 1066, 1093, 1111, 1123, 1143, 1177, 1196, 1222, 1230, 1253, 1264, 1274, 1287, 1305, 1320, 1324, 1355, 1377, 1383, 1399, 1418, 1428, 1452, 1485, 1500, 1518, 1550, 1642, 1658, 1701, 3001, 3014, 3027, 3038, 3058, 3065, 3087, 3112, 3151, 3172, 3176, 3179, 3213, 3215
Zero-point energy: 6.540 eV
Entropy at 298.15 K (vibrations below 60 cm^-1 counted as 60): 473.6 J/(mol K)
Rotational constants (GHz): 1.120, 0.354, 0.297

### Fc1ccc([C@@H]2C=CCCC2)cc1, C12H13F

Harmonic vibrations (cm^-1): 34, 66, 80, 186, 212, 269, 284, 348, 405, 421, 423, 458, 511, 544, 579, 642, 660, 730, 739, 789, 831, 832, 849, 868, 898, 922, 948, 960, 978, 996, 1008, 1034, 1066, 1085, 1107, 1112, 1158, 1176, 1215, 1226, 1249, 1263, 1283, 1288, 1320, 1334, 1352, 1366, 1382, 1385, 1426, 1450, 1482, 1493, 1501, 1550, 1643, 1658, 1699, 3001, 3015, 3024, 3030, 3064, 3082, 3086, 3148, 3170, 3176, 3179, 3213, 3214
Zero-point energy: 5.962 eV
Entropy at 298.15 K (vibrations below 60 cm^-1 counted as 60): 430.4 J/(mol K)
Rotational constants (GHz): 2.408, 0.380, 0.361

### Fc1ccc([C@@H]2C=CCC[C@@H]2F)cc1, C12H12F2

Harmonic vibrations (cm^-1): 48, 68, 77, 174, 177, 218, 273, 333, 376, 391, 418, 426, 440, 498, 510, 540, 631, 646, 685, 742, 746, 789, 832, 840, 852, 884, 904, 959, 979, 982, 990, 1000, 1036, 1061, 1073, 1094, 1114, 1134, 1160, 1179, 1215, 1243, 1258, 1265, 1288, 1322, 1330, 1338, 1350, 1375, 1385, 1420, 1423, 1450, 1486, 1508, 1550, 1643, 1658, 1698, 3025, 3036, 3048, 3058, 3074, 3112, 3156, 3178, 3190, 3192, 3215, 3216
Zero-point energy: 5.764 eV
Entropy at 298.15 K (vibrations below 60 cm^-1 counted as 60): 443.9 J/(mol K)
Rotational constants (GHz): 1.403, 0.423, 0.380

### Fc1ccc([C@@H]2C=CCC[C@H]2F)cc1, C12H12F2

Harmonic vibrations (cm^-1): 31, 60, 69, 159, 180, 211, 265, 331, 361, 409, 422, 428, 433, 469, 519, 550, 581, 644, 679, 733, 752, 800, 830, 848, 855, 885, 914, 957, 971, 978, 988, 1009, 1035, 1055, 1086, 1104, 1112, 1134, 1177, 1192, 1219, 1233, 1256, 1264, 1283, 1299, 1321, 1335, 1352, 1375, 1393, 1405, 1424, 1452, 1487, 1504, 1552, 1644, 1659, 1699, 3019, 3024, 3040, 3051, 3076, 3107, 3157, 3175, 3178, 3186, 3213, 3215
Zero-point energy: 5.754 eV
Entropy at 298.15 K (vibrations below 60 cm^-1 counted as 60): 447.7 J/(mol K)
Rotational constants (GHz): 1.650, 0.368, 0.331